## Reaction enthalpies from bond strengths, computed (gas phase, 298.15 K, bond dissociation enthalpies in kJ/mol, ±2 kJ/mol)

CC(=O)c1nnon1 + O → CO + O=Cc1nnon1
Broken: C-C in CC(=O)c1nnon1 375, O-H in O 496
Formed: C-O in CO 384, C-H in O=Cc1nnon1 388
ΔH = 871 - 772 = 99 kJ/mol

CP(C)(=O)CC=O + N → CP(C)(=O)CC(N)=O + [H][H]
Broken: C-H in CP(C)(=O)CC=O 375, N-H in N 449
Formed: C-N in CP(C)(=O)CC(N)=O 431, H-H in [H][H] 435
ΔH = 824 - 866 = -42 kJ/mol

COC(=N)CCCl + N → COC(=N)CN + CCl
Broken: C-C in COC(=N)CCCl 344, N-H in N 449
Formed: C-N in COC(=N)CN 337, C-H in CCl 415
ΔH = 793 - 752 = 41 kJ/mol

Cc1cncc(F)c1 + C → Cc1cncc(C)c1 + F
Broken: C-F in Cc1cncc(F)c1 524, C-H in C 438
Formed: C-C in Cc1cncc(C)c1 433, F-H in F 570
ΔH = 962 - 1003 = -41 kJ/mol

C=CCC(C)C(=O)OC + [H][H] → C=CCCC(=O)OC + C
Broken: C-C in C=CCC(C)C(=O)OC 350, H-H in [H][H] 435
Formed: C-H in C=CCCC(=O)OC 395, C-H in C 438
ΔH = 785 - 833 = -48 kJ/mol

CCCSCC#N + [H][H] → CCC + N#CCS
Broken: C-S in CCCSCC#N 320, H-H in [H][H] 435
Formed: C-H in CCC 424, S-H in N#CCS 368
ΔH = 755 - 792 = -37 kJ/mol